**Electron affinities of radicals (calculated, isolated molecules, 298.15 K, ±0.4 kcal/mol)**

| radical | anion | electron affinity (kcal/mol) |
| --- | --- | --- |
| Cc1nc([S])cs1 | Cc1nc([S-])cs1 | 53.2 |